# Proton affinities, calculated (isolated molecules, 298.15 K, ±2 kJ/mol)

## C#CC1CC(N(C)C)C(=O)O1

ion formed: atom | proton affinity (kJ/mol)
C#CC1CC([NH+](C)C)C(=O)O1: N | 937.2
C#CC1CC(N(C)C)C(=[OH+])O1: O | 866.9
C#CC1CC(N(C)C)C(=O)[OH+]1: O | 771.8

## C#CC1CC(N)C(=O)O1

C#CC1CC([NH3+])C(=O)O1: N | 879.5
C#CC1CC(N)C(=[OH+])O1: O | 852.3
C#CC1CC(N)C(=O)[OH+]1: O | 760.1

## C#CC1CC(O)OC1=O

C#CC1CC(O)OC1=[OH+]: O | 833.1
C#CC1CC([OH2+])OC1=O: O | 762.5